Conformers of CC(=O)N[C@@H](CO)C(=O)NCN(C)C (calculated, isolated molecules, atoms numbered as in the SMILES, hydrogens last, ±0.004 eV):

conformer: shape, energy above the lowest (eV)
1: C1-C2-N4-C5 -180°; C2-N4-C5-C6 157°; N4-C5-C6-O7 55°; C5-C6-O7-H22 65°; N4-C5-C8-O9 -106°; hydrogen bond O7-H···O9 2.03 Å; hydrogen bond N10-H···O3 2.00 Å, 0.000
2: C1-C2-N4-C5 -177°; C2-N4-C5-C6 156°; N4-C5-C6-O7 56°; C5-C6-O7-H22 65°; N4-C5-C8-O9 -109°; hydrogen bond O7-H···O9 2.06 Å; hydrogen bond N10-H···O3 1.99 Å, 0.028
3: C1-C2-N4-C5 -178°; C2-N4-C5-C6 155°; N4-C5-C6-O7 56°; C5-C6-O7-H22 65°; N4-C5-C8-O9 -109°; hydrogen bond O7-H···O9 2.05 Å; hydrogen bond N10-H···O3 2.02 Å, 0.084
4: C1-C2-N4-C5 171°; C2-N4-C5-C6 78°; N4-C5-C6-O7 -169°; C5-C6-O7-H22 164°; N4-C5-C8-O9 7°; hydrogen bond N10-H···O7 2.00 Å, 0.219
5: C1-C2-N4-C5 172°; C2-N4-C5-C6 78°; N4-C5-C6-O7 -166°; C5-C6-O7-H22 81°; N4-C5-C8-O9 9°; hydrogen bond N10-H···O7 2.06 Å, 0.221